Isomers (computed, isolated molecules, 298.15 K)

C13H15NO3 (±1.1 kJ/mol):

isomer	ΔH relative to the lowest isomer listed (kJ/mol)
CC(=O)C[C@H]1C[C@H]1Cc1cnccc1C(=O)O	5.5
CC(=O)C[C@H]1C[C@@H]1Cc1cnccc1C(=O)O	0.0

C5H7F3 (±1.5 kJ/mol):

isomer	ΔH relative to the lowest isomer listed (kJ/mol)
C/C(=C\C(F)F)CF	71.1
FC/C=C/CC(F)F	69.6
CC/C=C/C(F)(F)F	11.8
C=CCCC(F)(F)F	8.9
CC(C)=CC(F)(F)F	2.5
C/C=C/CC(F)(F)F	0.0

C3H5F4NO2S (±2 kJ/mol):

isomer	ΔH relative to the lowest isomer listed (kJ/mol)
O=S(=O)(CF)NCC(F)(F)F	31.5
O=S(=O)(CC(F)(F)F)NCF	0.0

C5H8ClNO2 (±0.8 kJ/mol):

isomer	ΔH relative to the lowest isomer listed (kJ/mol)
O=[N+]([O-])[C@H]1CCC[C@H]1Cl	5.4
O=[N+]([O-])[C@H]1CCC[C@@H]1Cl	0.0

C8H15N3 (±0.9 kJ/mol):

isomer	ΔH relative to the lowest isomer listed (kJ/mol)
CC(C)(C)C/C=C\CN=[N+]=[N-]	7.3
CC(C)(C)C/C=C/CN=[N+]=[N-]	0.0

C7H9NO3 (±0.9 kJ/mol):

isomer	ΔH relative to the lowest isomer listed (kJ/mol)
C=C/C=C(/O)C(=O)NC(C)=O	8.8
C=C/C=C(\O)C(=O)NC(C)=O	0.0

C5H9N3O4 (±2 kJ/mol):

isomer	ΔH relative to the lowest isomer listed (kJ/mol)
O=[N+]([O-])C1CCN([N+](=O)[O-])CC1	690.8
O=[N+]([O-])[C@H]1CCCN[C@H]1[N+](=O)[O-]	643.6
NC(=O)N1CCO[C@H]([N+](=O)[O-])C1	375.4
CN(CC(N)=O)C(=O)C[N+](=O)[O-]	341.9
CC(=O)CNC(=O)NC[N+](=O)[O-]	328.9
CN(C[N+](=O)[O-])C(=O)CC(N)=O	320.3
CC(=O)NCNC(=O)CON=O	309.6
NC(=O)COC(=O)[C@H](N)C(N)=O	0.0

C15H21N5O2 (±1.3 kJ/mol):

isomer	ΔH relative to the lowest isomer listed (kJ/mol)
Cc1ccc(N)c2c1nc(N)n2C(=O)[C@H]1C[C@@H](CN)[C@@H](O)C1	2.7
Cc1ccc(N)c2c1nc(N)n2C(=O)[C@H]1C[C@H](CN)[C@H](O)C1	0.5
Cc1ccc(N)c2c1nc(N)n2C(=O)[C@H]1C[C@H](CN)[C@@H](O)C1	0.4
Cc1ccc(N)c2c1nc(N)n2C(=O)[C@H]1C[C@@H](CN)[C@H](O)C1	0.0